Calculated conformers (gas phase, atoms numbered as in the SMILES, hydrogens last, ±0.1 kcal/mol)

O=C(N[C@]12CCCCC[C@H]1CC2)[C@H]1CC[C@@H]2CCCC[C@H]2OC1:

conformer: shape, ΔE (kcal/mol)
1: O1-C2-N3-C4 1°; C2-N3-C4-C5 -72°; O1-C2-C13-C14 -57°; C15 on C16 equatorial; O22 on C21 equatorial, 0.00
2: O1-C2-N3-C4 1°; C2-N3-C4-C5 -178°; O1-C2-C13-C14 -67°; C15 on C16 equatorial; O22 on C21 equatorial, 0.31
3: O1-C2-N3-C4 3°; C2-N3-C4-C5 -74°; O1-C2-C13-C14 151°; C15 on C16 equatorial; O22 on C21 equatorial, 0.31
4: O1-C2-N3-C4 -4°; C2-N3-C4-C5 -176°; O1-C2-C13-C14 -53°; C15 on C16 equatorial; O22 on C21 equatorial, 0.34
5: O1-C2-N3-C4 -3°; C2-N3-C4-C5 -69°; O1-C2-C13-C14 153°; C15 on C16 equatorial; O22 on C21 equatorial, 1.06

O=C(N[C@]12CCCCC[C@H]1CC2)[C@@H]1CC[C@H]2CCCC[C@H]2OC1:

1: O1-C2-N3-C4 2°; C2-N3-C4-C5 -177°; O1-C2-C13-C14 -70°; C15 on C16 equatorial; O22 on C21 axial; hydrogen bond N3-H···O22 1.99 Å, 0.00
2: O1-C2-N3-C4 0°; C2-N3-C4-C5 71°; O1-C2-C13-C14 67°, 3.06
3: O1-C2-N3-C4 -3°; C2-N3-C4-C5 -66°; O1-C2-C13-C14 64°, 3.37
4: O1-C2-N3-C4 1°; C2-N3-C4-C5 -176°; O1-C2-C13-C14 168°; C15 on C16 equatorial; O22 on C21 axial, 4.21
5: O1-C2-N3-C4 -4°; C2-N3-C4-C5 -72°; O1-C2-C13-C14 159°; C15 on C16 equatorial; O22 on C21 axial, 4.49

O=C(N[C@]12CCCCC[C@@H]1CC2)[C@H]1CC[C@H]2CCCC[C@H]2OC1:

1: O1-C2-N3-C4 -3°; C2-N3-C4-C5 -70°; O1-C2-C13-C14 57°; C15 on C16 axial; O22 on C21 equatorial; hydrogen bond N3-H···O22 2.02 Å, 0.00
2: O1-C2-N3-C4 -2°; C2-N3-C4-C5 -69°; O1-C2-C13-C14 147°; C15 on C16 equatorial; O22 on C21 axial, 4.25
3: O1-C2-N3-C4 -1°; C2-N3-C4-C5 -67°; O1-C2-C13-C14 -12°; C15 on C16 equatorial; O22 on C21 axial, 4.58
4: O1-C2-N3-C4 4°; C2-N3-C4-C5 -70°; O1-C2-C13-C14 -80°; C15 on C16 equatorial; O22 on C21 axial, 5.38
5: O1-C2-N3-C4 -5°; C2-N3-C4-C5 -66°; O1-C2-C13-C14 -42°; C15 on C16 equatorial; O22 on C21 axial, 5.80

O=C(N[C@]12CCCCC[C@@H]1CC2)[C@H]1CC[C@@H]2CCCC[C@H]2OC1:

1: O1-C2-N3-C4 -5°; C2-N3-C4-C5 -67°; O1-C2-C13-C14 -56°; C15 on C16 equatorial; O22 on C21 equatorial, 0.00
2: O1-C2-N3-C4 0°; C2-N3-C4-C5 -69°; O1-C2-C13-C14 -75°; C15 on C16 equatorial; O22 on C21 equatorial, 1.43
3: O1-C2-N3-C4 -1°; C2-N3-C4-C5 -67°; O1-C2-C13-C14 -13°; C15 on C16 equatorial; O22 on C21 equatorial, 1.88
4: O1-C2-N3-C4 -1°; C2-N3-C4-C5 -179°; O1-C2-C13-C14 -77°; C15 on C16 equatorial; O22 on C21 equatorial, 2.82
5: O1-C2-N3-C4 178°; C2-N3-C4-C5 -69°; O1-C2-C13-C14 -64°; C15 on C16 equatorial; O22 on C21 equatorial, 4.11

O=C(N[C@]12CCCCC[C@@H]1NCC2)c1ncco1:

1: O1-C2-N3-C4 -1°; C2-N3-C4-C5 -176°; O1-C2-C14-N15 -176°; hydrogen bond N11-H···O1 2.19 Å, 0.00
2: O1-C2-N3-C4 7°; C2-N3-C4-C5 -57°; O1-C2-C14-N15 -179°, 1.11
3: O1-C2-N3-C4 8°; C2-N3-C4-C5 -62°; O1-C2-C14-N15 -179°, 1.70
4: O1-C2-N3-C4 9°; C2-N3-C4-C5 -58°; O1-C2-C14-N15 -176°, 4.34
5: O1-C2-N3-C4 9°; C2-N3-C4-C5 -56°; O1-C2-C14-N15 0°, 4.35

O=C(N[C@]12CCCCC[C@H]1SCNC2)c1ccccc1CCO:

1: O1-C2-N3-C4 5°; C2-N3-C4-C5 -66°; O1-C2-C15-C16 125°; C19-C20-C21-C22 81°; C20-C21-C22-O23 59°; N3 on C4 axial; C5 on C4 equatorial; C9 on C10 axial; hydrogen bond N13-H···O23 2.08 Å, 0.00
2: O1-C2-N3-C4 5°; C2-N3-C4-C5 -64°; O1-C2-C15-C16 -66°; C19-C20-C21-C22 98°; C20-C21-C22-O23 -62°; N3 on C4 axial; C5 on C4 equatorial; C9 on C10 axial, 3.87
3: O1-C2-N3-C4 1°; C2-N3-C4-C5 -173°; O1-C2-C15-C16 131°; C19-C20-C21-C22 -86°; C20-C21-C22-O23 -178°; hydrogen bond N13-H···O1 2.04 Å, 4.33
4: O1-C2-N3-C4 10°; C2-N3-C4-C5 -68°; O1-C2-C15-C16 -136°; C19-C20-C21-C22 -11°; C20-C21-C22-O23 69°; N3 on C4 axial; C5 on C4 equatorial; C9 on C10 axial, 4.70
5: O1-C2-N3-C4 10°; C2-N3-C4-C5 -66°; O1-C2-C15-C16 -135°; C19-C20-C21-C22 -24°; C20-C21-C22-O23 76°; N3 on C4 axial; C5 on C4 equatorial; C9 on C10 axial, 5.35